Enthalpies of homolysis (calculated, isolated molecules, 298.15 K, ±2 kJ/mol)

**COc1ccc(C(CN)CCO)cc1**

bond: radicals formed, enthalpy of homolysis (kJ/mol)
- C-O: [CH3] + NCC(CCO)c1ccc([O])cc1, 268.0
- C-O: C[O] + NCC(CCO)c1cc[c]cc1, 425.5
- C-C: COc1cc[c]cc1 + NC[CH]CCO, 421.8
- C-C: COc1ccc([CH]CCO)cc1 + [CH2]N, 301.0
- C-N: [CH2]C(CCO)c1ccc(OC)cc1 + [NH2], 365.3
- C-C: COc1ccc([CH]CN)cc1 + [CH2]CO, 332.8
- C-C: [CH2]C(CN)c1ccc(OC)cc1 + [CH2]O, 367.8
- C-O: [CH2]CC(CN)c1ccc(OC)cc1 + [OH], 400.5
- C-H: [CH2]Oc1ccc(C(CN)CCO)cc1 + [H], 407.9
- C-H: COc1[c]cc(C(CN)CCO)cc1 + [H], 470.1
- C-H: COc1c[c]c(C(CN)CCO)cc1 + [H], 468.1
- C-H: COc1ccc([C](CN)CCO)cc1 + [H], 357.4
- C-H: COc1ccc(C([CH]N)CCO)cc1 + [H], 391.0
- N-H: COc1ccc(C(C[NH])CCO)cc1 + [H], 424.6
- C-H: COc1ccc(C([CH]CO)CN)cc1 + [H], 410.8
- C-H: COc1ccc(C(CN)C[CH]O)cc1 + [H], 389.6
- O-H: COc1ccc(C(CN)CC[O])cc1 + [H], 442.0

**COc1ccc(CC(CN)CC(=O)O)cc1**

- C-O: [CH3] + NCC(CC(=O)O)Cc1ccc([O])cc1, 265.2
- C-O: C[O] + NCC(CC(=O)O)Cc1cc[c]cc1, 424.3
- C-C: COc1cc[c]cc1 + [CH2]C(CN)CC(=O)O, 435.2
- C-C: [CH2]c1ccc(OC)cc1 + NC[CH]CC(=O)O, 316.6
- C-C: COc1ccc(C[CH]CC(=O)O)cc1 + [CH2]N, 342.7
- C-N: [CH2]C(CC(=O)O)Cc1ccc(OC)cc1 + [NH2], 360.8
- C-C: COc1ccc(C[CH]CN)cc1 + [CH2]C(=O)O, 360.1
- C-C: [CH2]C(CN)Cc1ccc(OC)cc1 + O=[C]O, 393.0
- C-O: COc1ccc(CC(CN)C[C]=O)cc1 + [OH], 458.7
- C-H: [CH2]Oc1ccc(CC(CN)CC(=O)O)cc1 + [H], 407.9
- C-H: COc1[c]cc(CC(CN)CC(=O)O)cc1 + [H], 469.0
- C-H: COc1c[c]c(CC(CN)CC(=O)O)cc1 + [H], 468.9
- C-H: COc1ccc([CH]C(CN)CC(=O)O)cc1 + [H], 372.8
- C-H: COc1ccc(C[C](CN)CC(=O)O)cc1 + [H], 401.1
- C-H: COc1ccc(CC([CH]N)CC(=O)O)cc1 + [H], 382.4
- N-H: COc1ccc(CC(C[NH])CC(=O)O)cc1 + [H], 413.5
- C-H: COc1ccc(CC([CH]C(=O)O)CN)cc1 + [H], 392.9
- O-H: COc1ccc(CC(CN)CC([O])=O)cc1 + [H], 455.8

**CP(C)C(CN)CC#N**

- C-P: [CH3] + C[P]C(CN)CC#N, 310.3
- C-P: C[P]C + N#CC[CH]CN, 299.2
- C-C: CP(C)[CH]CC#N + [CH2]N, 326.7
- C-N: [CH2]C(CC#N)P(C)C + [NH2], 352.1
- C-C: CP(C)[CH]CN + [CH2]C#N, 325.0
- C-C: [CH2]C(CN)P(C)C + [C]#N, 499.5
- C-H: [CH2]P(C)C(CN)CC#N + [H], 406.1
- C-H: CP(C)[C](CN)CC#N + [H], 396.2
- C-H: CP(C)C([CH]N)CC#N + [H], 379.0
- N-H: CP(C)C(C[NH])CC#N + [H], 416.8
- C-H: CP(C)C([CH]C#N)CN + [H], 380.7

**CP(C)CC(CN)B(O)O**

- C-P: [CH3] + C[P]CC(CN)B(O)O, 307.5
- C-P: C[P]C + [CH2]C(CN)B(O)O, 294.9
- C-C: [CH2]P(C)C + NC[CH]B(O)O, 317.3
- C-C: CP(C)C[CH]B(O)O + [CH2]N, 315.9
- C-N: [CH2]C(CP(C)C)B(O)O + [NH2], 362.5
- C-B: CP(C)C[CH]CN + O[B]O, 424.3
- B-O: CP(C)CC([B]O)CN + [OH], 637.0
- C-H: [CH2]P(C)CC(CN)B(O)O + [H], 400.5
- C-H: CP(C)[CH]C(CN)B(O)O + [H], 393.0
- C-H: CP(C)C[C](CN)B(O)O + [H], 371.3
- C-H: CP(C)CC([CH]N)B(O)O + [H], 386.7
- N-H: CP(C)CC(C[NH])B(O)O + [H], 418.8
- O-H: CP(C)CC(CN)B([O])O + [H], 484.3

**CS(=O)(=O)CC(CN)CN**

- C-S: [CH3] + NCC(CN)C[S](=O)=O, 299.9
- C-S: C[S](=O)=O + [CH2]C(CN)CN, 305.9
- C-C: [CH2]S(C)(=O)=O + NC[CH]CN, 390.3
- C-C: CS(=O)(=O)C[CH]CN + [CH2]N, 332.7
- C-N: [CH2]C(CN)CS(C)(=O)=O + [NH2], 362.4
- C-H: [CH2]S(=O)(=O)CC(CN)CN + [H], 435.5
- C-H: CS(=O)(=O)[CH]C(CN)CN + [H], 414.0
- C-H: CS(=O)(=O)C[C](CN)CN + [H], 389.5
- C-H: CS(=O)(=O)CC([CH]N)CN + [H], 388.8
- N-H: CS(=O)(=O)CC(C[NH])CN + [H], 413.7

**CS(=O)C(CN)CCF**

- C-S: [CH3] + NCC(CCF)[S]=O, 227.7
- C-S: C[S]=O + NC[CH]CCF, 228.5
- C-C: CS(=O)[CH]CCF + [CH2]N, 340.3
- C-N: [CH2]C(CCF)S(C)=O + [NH2], 355.7
- C-C: CS(=O)[CH]CN + [CH2]CF, 371.9
- C-C: [CH2]C(CN)S(C)=O + [CH2]F, 378.9
- C-F: [CH2]CC(CN)S(C)=O + [F], 476.3
- C-H: [CH2]S(=O)C(CN)CCF + [H], 423.7
- C-H: CS(=O)[C](CN)CCF + [H], 405.2
- C-H: CS(=O)C([CH]N)CCF + [H], 374.5
- N-H: CS(=O)C(C[NH])CCF + [H], 425.9
- C-H: CS(=O)C([CH]CF)CN + [H], 413.9
- C-H: CS(=O)C(CN)C[CH]F + [H], 421.2